## Computed bonds broken and formed (gas phase, 298.15 K, bond dissociation enthalpies in kcal/mol, machine-learned potential, ±0.5 kcal/mol)

COC(=S)CO + chlorine (ClCl) -> OCC(=S)OCCl + hydrogen chloride (Cl)
Broken: C-H in COC(=S)CO 99.9, Cl-Cl in chlorine (ClCl) 57.8
Formed: C-Cl in OCC(=S)OCCl 81.5, H-Cl in hydrogen chloride (Cl) 103.0
ΔH = 157.7 - 184.5 = -26.8 kcal/mol